Geometry and vibrations, computed (gas phase, Å, at the energy minimum)

Cl[C@@H]1CCC[C@H](C2CC2)N1, C8H14ClN:

Vibrational wavenumbers, cm⁻¹: 71, 112, 128, 162, 251, 259, 304, 346, 396, 439, 479, 519, 546, 778, 790, 811, 839, 848, 874, 889, 929, 932, 973, 990, 1008, 1050, 1071, 1078, 1113, 1138, 1148, 1155, 1191, 1201, 1205, 1222, 1250, 1281, 1294, 1312, 1340, 1366, 1369, 1382, 1411, 1436, 1473, 1476, 1488, 1490, 1502, 1520, 2902, 2988, 3025, 3037, 3057, 3086, 3092, 3114, 3139, 3146, 3167, 3228, 3241, 3513
Zero-point energy: 5.788 eV
Entropy at 298.15 K (vibrations below 60 cm^-1 counted as 60): 405.4 J/(mol K)
Rotational constants (GHz): 1.923, 0.679, 0.526

24
Cl[C@@H]1CCC[C@H](C2CC2)N1
Cl -0.951 -0.685 3.554
C -0.561 0.209 2.053
C -1.756 1.011 1.585
C -1.413 1.717 0.276
C -0.912 0.714 -0.756
C 0.251 -0.093 -0.198
C 0.733 -1.143 -1.156
C 2.148 -1.639 -1.044
C 1.739 -0.769 -2.203
N -0.181 -0.747 1.041
H 0.257 0.881 2.338
H -2.042 1.724 2.357
H -2.585 0.318 1.435
H -0.636 2.464 0.460
H -2.286 2.254 -0.096
H -1.713 0.020 -1.022
H -0.592 1.221 -1.668
H 1.088 0.602 -0.008
H -0.017 -1.872 -1.432
H 2.341 -2.682 -1.235
H 2.773 -1.190 -0.285
H 2.095 0.251 -2.209
H 1.655 -1.226 -3.176
H 0.565 -1.338 1.389

C=C(C)C[C@@H](O)[C@@H](O)c1cccs1, C10H14O2S:

Vibrational wavenumbers, cm⁻¹: 31, 47, 72, 103, 108, 160, 175, 210, 241, 287, 337, 356, 385, 404, 423, 468, 489, 514, 554, 579, 622, 656, 710, 718, 743, 775, 838, 848, 858, 876, 917, 922, 969, 997, 1038, 1056, 1062, 1075, 1096, 1103, 1115, 1181, 1218, 1237, 1261, 1275, 1312, 1336, 1362, 1373, 1406, 1417, 1424, 1439, 1453, 1480, 1482, 1494, 1503, 1577, 1704, 3024, 3028, 3066, 3070, 3084, 3089, 3128, 3141, 3210, 3225, 3231, 3256, 3774, 3780
Zero-point energy: 6.074 eV
Entropy at 298.15 K (vibrations below 60 cm^-1 counted as 60): 483.3 J/(mol K)
Rotational constants (GHz): 1.038, 0.540, 0.430

27
C=C(C)C[C@@H](O)[C@@H](O)c1cccs1
C -0.112 2.536 0.320
C -0.947 1.759 -0.374
C -2.436 1.948 -0.315
C -0.437 0.672 -1.281
C -0.997 -0.710 -0.970
O -0.603 -1.662 -1.953
C -0.643 -1.235 0.427
O -1.239 -2.507 0.600
C 0.835 -1.252 0.694
C 1.538 -0.411 1.511
C 2.939 -0.656 1.497
C 3.278 -1.684 0.668
S 1.898 -2.364 -0.088
H 0.958 2.392 0.270
H -0.482 3.336 0.947
H -2.851 2.056 -1.318
H -2.930 1.089 0.143
H -2.694 2.833 0.264
H -0.720 0.900 -2.312
H 0.654 0.636 -1.236
H -2.086 -0.695 -1.028
H 0.353 -1.612 -2.051
H -1.090 -0.570 1.169
H -1.159 -2.959 -0.248
H 1.059 0.357 2.100
H 3.657 -0.103 2.083
H 4.255 -2.095 0.478

C=C(C)C[C@@H](O)[C@H](O)c1cccs1, C10H14O2S:

Vibrational wavenumbers, cm⁻¹: 23, 31, 51, 91, 100, 151, 179, 193, 228, 268, 314, 344, 366, 386, 422, 447, 459, 484, 544, 588, 614, 657, 714, 716, 734, 775, 844, 848, 875, 893, 910, 918, 986, 1004, 1043, 1055, 1062, 1077, 1084, 1099, 1129, 1188, 1212, 1238, 1254, 1301, 1310, 1331, 1352, 1364, 1400, 1413, 1421, 1441, 1451, 1477, 1481, 1489, 1508, 1579, 1702, 2993, 3020, 3032, 3035, 3096, 3103, 3134, 3137, 3208, 3226, 3227, 3255, 3805, 3844
Zero-point energy: 6.059 eV
Entropy at 298.15 K (vibrations below 60 cm^-1 counted as 60): 491.6 J/(mol K)
Rotational constants (GHz): 1.117, 0.440, 0.371

27
C=C(C)C[C@@H](O)[C@H](O)c1cccs1
C 1.232 -2.669 0.800
C 0.898 -2.217 -0.411
C 1.392 -2.860 -1.671
C -0.005 -1.019 -0.554
C 0.755 0.282 -0.757
O 1.415 0.235 -2.008
C -0.170 1.497 -0.723
O 0.673 2.601 -1.054
C -0.851 1.689 0.592
C -2.194 1.656 0.849
C -2.500 1.843 2.225
C -1.378 2.018 2.983
S 0.047 1.955 2.037
H 1.895 -3.515 0.921
H 0.852 -2.200 1.698
H 1.904 -2.131 -2.296
H 0.551 -3.246 -2.252
H 2.067 -3.686 -1.453
H -0.612 -0.917 0.345
H -0.680 -1.151 -1.404
H 1.488 0.400 0.051
H 1.755 1.121 -2.170
H -0.939 1.366 -1.493
H 0.152 3.405 -1.004
H -2.933 1.497 0.078
H -3.500 1.854 2.629
H -1.314 2.191 4.044

CSc1cc2ccc(C(N)=O)cc2o1, C10H9NO2S:

Vibrational wavenumbers, cm⁻¹: 40, 51, 73, 113, 135, 161, 206, 260, 274, 300, 354, 384, 428, 436, 458, 516, 545, 598, 622, 632, 648, 725, 744, 753, 770, 812, 834, 844, 921, 932, 958, 966, 980, 998, 1090, 1098, 1108, 1152, 1196, 1257, 1264, 1324, 1357, 1372, 1391, 1452, 1474, 1493, 1524, 1569, 1625, 1629, 1665, 1755, 3060, 3156, 3165, 3188, 3205, 3224, 3268, 3597, 3729
Zero-point energy: 4.703 eV
Entropy at 298.15 K (vibrations below 60 cm^-1 counted as 60): 471.3 J/(mol K)
Rotational constants (GHz): 1.794, 0.287, 0.252

23
CSc1cc2ccc(C(N)=O)cc2o1
C -2.651 -3.236 -1.943
S -1.148 -2.832 -2.862
C -0.371 -1.802 -1.706
C 0.907 -1.803 -1.246
C 1.022 -0.656 -0.389
C 2.030 -0.094 0.397
C 1.735 1.043 1.133
C 0.454 1.623 1.106
C 0.105 2.845 1.894
N 1.156 3.593 2.348
O -1.048 3.145 2.138
C -0.567 1.064 0.343
C -0.243 -0.058 -0.393
O -1.095 -0.745 -1.207
H -3.198 -2.331 -1.698
H -3.253 -3.854 -2.605
H -2.409 -3.793 -1.043
H 1.653 -2.540 -1.482
H 3.014 -0.538 0.443
H 2.500 1.463 1.770
H 2.049 3.527 1.898
H 0.911 4.476 2.760
H -1.553 1.505 0.344

CP(C)[C@@H]1NC(=O)[C@H]1CN, C6H13N2OP:

Vibrational wavenumbers, cm⁻¹: 54, 74, 103, 117, 180, 185, 202, 213, 218, 264, 288, 300, 388, 414, 511, 545, 666, 702, 716, 730, 787, 826, 854, 872, 901, 916, 934, 962, 997, 1007, 1060, 1127, 1168, 1171, 1235, 1238, 1300, 1314, 1325, 1330, 1364, 1382, 1422, 1466, 1470, 1481, 1482, 1507, 1664, 1838, 3009, 3024, 3034, 3062, 3080, 3092, 3111, 3124, 3128, 3128, 3504, 3595, 3609
Zero-point energy: 5.255 eV
Entropy at 298.15 K (vibrations below 60 cm^-1 counted as 60): 451.8 J/(mol K)
Rotational constants (GHz): 1.880, 0.732, 0.658

23
CP(C)[C@@H]1NC(=O)[C@H]1CN
C -2.078 1.962 0.890
P -0.279 1.828 0.540
C 0.306 1.359 2.214
C -0.288 0.184 -0.291
N -0.796 -0.990 0.450
C 0.330 -1.743 0.249
O 0.585 -2.903 0.448
C 1.069 -0.563 -0.403
C 1.591 -0.854 -1.797
N 0.570 -1.544 -2.581
H -2.268 2.857 1.480
H -2.628 2.054 -0.046
H -2.448 1.096 1.442
H 0.147 2.206 2.881
H -0.226 0.491 2.603
H 1.375 1.148 2.199
H -0.755 0.278 -1.273
H -1.740 -1.310 0.591
H 1.854 -0.153 0.231
H 1.827 0.089 -2.291
H 2.524 -1.418 -1.702
H 0.829 -1.566 -3.557
H 0.497 -2.507 -2.275

O=C(O)c1ccc(CO)cc1O, C8H8O4:

Vibrational wavenumbers, cm⁻¹: 38, 85, 96, 169, 219, 248, 284, 315, 340, 381, 440, 467, 549, 580, 590, 597, 667, 720, 752, 766, 767, 806, 851, 893, 965, 988, 993, 1082, 1103, 1166, 1187, 1210, 1216, 1261, 1303, 1348, 1362, 1405, 1421, 1440, 1490, 1508, 1543, 1626, 1675, 1750, 3030, 3092, 3191, 3206, 3221, 3518, 3776, 3836
Zero-point energy: 4.186 eV
Entropy at 298.15 K (vibrations below 60 cm^-1 counted as 60): 424.0 J/(mol K)
Rotational constants (GHz): 2.137, 0.542, 0.439

20
O=C(O)c1ccc(CO)cc1O
O -1.623 -1.894 -2.679
C -0.763 -2.037 -1.825
O -0.134 -3.211 -1.667
C -0.326 -0.988 -0.905
C 0.665 -1.221 0.060
C 1.064 -0.221 0.921
C 0.472 1.047 0.833
C 0.925 2.155 1.750
O 1.194 1.713 3.068
C -0.510 1.289 -0.109
C -0.919 0.283 -0.990
O -1.876 0.587 -1.877
H -0.510 -3.805 -2.328
H 1.113 -2.202 0.115
H 1.824 -0.404 1.666
H 0.187 2.961 1.743
H 1.866 2.566 1.387
H 0.386 1.340 3.427
H -0.988 2.257 -0.185
H -2.047 -0.216 -2.405